# Conformers (computed, isolated molecules, atoms numbered as in the SMILES, hydrogens last, ±0.4 kJ/mol)

## O[C@@H]1CCCC[C@@H]1c1ccccc1

| conformer | shape | relative energy (kJ/mol) |
| --- | --- | --- |
| 1 | H14-O1-C2-C3 179°; C6-C7-C8-C9 -33°; O1 on C2 axial; C8 on C7 equatorial | 0.0 |
| 2 | H14-O1-C2-C3 -62°; C6-C7-C8-C9 126°; O1 on C2 axial; C8 on C7 equatorial | 7.7 |
| 3 | H14-O1-C2-C3 45°; C6-C7-C8-C9 123°; O1 on C2 axial; C8 on C7 equatorial | 11.9 |
| 4 | H14-O1-C2-C3 -174°; C6-C7-C8-C9 -47° | 26.5 |
| 5 | H14-O1-C2-C3 -63°; C6-C7-C8-C9 118° | 30.5 |

## O[C@@H]1CCCC[C@H]1c1ccccc1

| conformer | shape | relative energy (kJ/mol) |
| --- | --- | --- |
| 1 | H14-O1-C2-C3 176°; C6-C7-C8-C9 57°; O1 on C2 equatorial; C8 on C7 equatorial | 0.0 |
| 2 | H14-O1-C2-C3 -53°; C6-C7-C8-C9 -176°; O1 on C2 axial; C8 on C7 axial | 18.8 |
| 3 | H14-O1-C2-C3 52°; C6-C7-C8-C9 1°; O1 on C2 axial; C8 on C7 axial | 21.2 |
| 4 | H14-O1-C2-C3 177°; C6-C7-C8-C9 55° | 26.4 |